Tautomeric equilibria, computed (gas phase, 298.15 K, ±1.9 kJ/mol)

tautomer A: tautomer B; ΔH (A to B) (kJ/mol); ΔG (A to B) (kJ/mol)
CC(C)=C(O)C(O)OCN: CC(C)C(O)C(=O)OCN; -103; -103
CC(C)C(=O)C(O)OCN: CC(C)C(O)C(=O)OCN; -62; -60
CC(C)C(O)=C(O)OCN: CC(C)C(O)C(=O)OCN; -117; -114